## Reaction enthalpies from bond strengths, calculated (gas phase, 298.15 K, bond dissociation enthalpies in kJ/mol, machine-learned potential, ±2 kJ/mol)

CC(C#N)c1ccc(Cl)cc1 + N -> CC(N)(C#N)c1ccc(Cl)cc1 + [H][H]; broken C-H in CC(C#N)c1ccc(Cl)cc1 337, N-H in N 449; formed C-N in CC(N)(C#N)c1ccc(Cl)cc1 284, H-H in [H][H] 435; ΔH 786 - 719 = 67 kJ/mol